Computed conformers (gas phase, atoms numbered as in the SMILES, hydrogens last, ±0.4 kJ/mol)

C=C(C)CNC(=O)[C@H](N)[S@](C)=O

conformer: shape | ΔE (kJ/mol)
- 1: C1-C2-C4-N5 -120°; C2-C4-N5-C6 -104°; C4-N5-C6-O7 2°; N5-C6-C8-N9 171°; C6-C8-N9-H22 131°; hydrogen bond N5-H···O12 1.95 Å; hydrogen bond N9-H···O7 2.09 Å | 0.0
- 2: C1-C2-C4-N5 -119°; C2-C4-N5-C6 -103°; C4-N5-C6-O7 -1°; N5-C6-C8-N9 -19°; C6-C8-N9-H22 -67° | 7.8
- 3: C1-C2-C4-N5 -118°; C2-C4-N5-C6 -109°; C4-N5-C6-O7 4°; N5-C6-C8-N9 -170°; C6-C8-N9-H22 -29°; hydrogen bond N5-H···O12 2.15 Å | 8.7
- 4: C1-C2-C4-N5 4°; C2-C4-N5-C6 -106°; C4-N5-C6-O7 -2°; N5-C6-C8-N9 -20°; C6-C8-N9-H22 -68° | 9.9
- 5: C1-C2-C4-N5 5°; C2-C4-N5-C6 -117°; C4-N5-C6-O7 4°; N5-C6-C8-N9 -170°; C6-C8-N9-H22 -29°; hydrogen bond N5-H···O12 2.12 Å | 10.3

C=C(C)CNC(=O)[C@H](N)SC

- 1: C1-C2-C4-N5 -119°; C2-C4-N5-C6 -102°; C4-N5-C6-O7 -3°; N5-C6-C8-N9 158°; C6-C8-N9-H21 151°; hydrogen bond N9-H···O7 2.14 Å | 0.0
- 2: C1-C2-C4-N5 -120°; C2-C4-N5-C6 -106°; C4-N5-C6-O7 2°; N5-C6-C8-N9 -150°; C6-C8-N9-H21 -159° | 1.5
- 3: C1-C2-C4-N5 -113°; C2-C4-N5-C6 -95°; C4-N5-C6-O7 -5°; N5-C6-C8-N9 27°; C6-C8-N9-H21 -173° | 5.5
- 4: C1-C2-C4-N5 -6°; C2-C4-N5-C6 124°; C4-N5-C6-O7 -5°; N5-C6-C8-N9 24°; C6-C8-N9-H21 72° | 6.9
- 5: C1-C2-C4-N5 2°; C2-C4-N5-C6 -126°; C4-N5-C6-O7 1°; N5-C6-C8-N9 16°; C6-C8-N9-H21 77° | 8.3

C=C[C@H](N)C(=O)NCBr

- 1: C1-C2-C3-N4 -11°; C2-C3-N4-H14 79°; C2-C3-C5-O6 -41°; C3-C5-N7-C8 171°; C5-N7-C8-Br9 -89° | 0.0
- 2: C1-C2-C3-N4 6°; C2-C3-N4-H14 48°; C2-C3-C5-O6 -80°; C3-C5-N7-C8 174°; C5-N7-C8-Br9 -91° | 0.5
- 3: C1-C2-C3-N4 7°; C2-C3-N4-H14 49°; C2-C3-C5-O6 -77°; C3-C5-N7-C8 -168°; C5-N7-C8-Br9 88° | 0.7
- 4: C1-C2-C3-N4 -109°; C2-C3-N4-H14 -50°; C2-C3-C5-O6 -25°; C3-C5-N7-C8 -174°; C5-N7-C8-Br9 88° | 4.4
- 5: C1-C2-C3-N4 122°; C2-C3-N4-H14 153°; C2-C3-C5-O6 -79°; C3-C5-N7-C8 -169°; C5-N7-C8-Br9 87° | 5.4